Computed deprotonation enthalpies (isolated molecules, 298.15 K, ±0.5 kcal/mol)

NCC1CCNCC1:

{"ion_formed": "NCC1CC[N-]CC1", "atom": "N", "deprotonation_enthalpy_kcal_per_mol": 387.9}
{"ion_formed": "[NH-]CC1CCNCC1", "atom": "N", "deprotonation_enthalpy_kcal_per_mol": 393.9}

NCN1CCC(N)CC1:

{"ion_formed": "[NH-]CN1CCC(N)CC1", "atom": "N", "deprotonation_enthalpy_kcal_per_mol": 388.9}
{"ion_formed": "[NH-]C1CCN(CN)CC1", "atom": "N", "deprotonation_enthalpy_kcal_per_mol": 391.2}

NCN1CCC(O)CC1:

{"ion_formed": "NCN1CCC([O-])CC1", "atom": "O", "deprotonation_enthalpy_kcal_per_mol": 372.2}
{"ion_formed": "[NH-]CN1CCC(O)CC1", "atom": "N", "deprotonation_enthalpy_kcal_per_mol": 387.6}

NCN1CCC(S)CC1:

{"ion_formed": "NCN1CCC([S-])CC1", "atom": "S", "deprotonation_enthalpy_kcal_per_mol": 349.8}
{"ion_formed": "[NH-]CN1CCC(S)CC1", "atom": "N", "deprotonation_enthalpy_kcal_per_mol": 386.5}

NCN1CCCCC1:

{"ion_formed": "[NH-]CN1CCCCC1", "atom": "N", "deprotonation_enthalpy_kcal_per_mol": 390.7}

NN1CCC(Br)CC1:

{"ion_formed": "[NH-]N1CCC(Br)CC1", "atom": "N", "deprotonation_enthalpy_kcal_per_mol": 384.8}

NN1CCC(C=O)CC1:

{"ion_formed": "NN1CC[C-](C=O)CC1", "atom": "C", "deprotonation_enthalpy_kcal_per_mol": 360.3}
{"ion_formed": "[NH-]N1CCC(C=O)CC1", "atom": "N", "deprotonation_enthalpy_kcal_per_mol": 385.7}

NN1CCC(F)CC1:

{"ion_formed": "[NH-]N1CCC(F)CC1", "atom": "N", "deprotonation_enthalpy_kcal_per_mol": 387.1}